Geometry (calculated, gas phase, Å, at the energy minimum):

17
C6H6O5
H 3.123 1.086 -0.334
O 0.096 -1.152 2.323
C -1.904 -0.418 -0.463
O -1.860 -1.541 -0.907
H -1.677 0.993 1.122
C 3.119 0.004 -0.238
H -2.285 -0.602 1.634
O 2.097 -0.402 0.688
C -1.589 -0.085 0.977
H 4.048 -0.352 0.187
C -0.191 -0.525 1.341
O 0.566 0.534 -0.670
H -2.400 0.436 -2.439
C -2.335 0.720 -1.378
C 0.874 -0.068 0.331
O -2.617 1.814 -0.964
H 2.936 -0.445 -1.210

Structure: COC(=O)C(=O)CC(=O)C=O

15
C5H5ClO4
H -1.934 -0.617 -1.255
C -1.021 0.634 0.241
H 2.974 0.126 0.072
O 1.263 1.253 0.406
O -0.633 -1.924 1.242
C -1.944 -0.491 -0.173
H 3.187 1.817 0.610
C 0.421 0.478 -0.251
O -1.387 1.599 0.857
H 2.706 1.454 -1.073
H -2.958 -0.264 0.148
C -1.509 -1.787 0.455
O 0.695 -0.266 -1.159
C 2.627 1.150 -0.033
Cl -2.488 -3.162 -0.086

Structure: COC(=O)C(=O)CC(=O)Cl